Computed reaction enthalpies from bond strengths (gas phase, 298.15 K, bond dissociation enthalpies in kcal/mol, from a machine-learned potential, ±0.6 kcal/mol)

COc1ccc(CC(=N)c2ccco2)cc1 + [H][H] (hydrogen) → CO (methanol) + N=C(Cc1ccccc1)c1ccco1; broken O-C in COc1ccc(CC(=N)c2ccco2)cc1 101.8, H-H in [H][H] (hydrogen) 104.1; formed O-H in CO (methanol) 104.7, C-H in N=C(Cc1ccccc1)c1ccco1 112.9; ΔH 205.9 - 217.6 = -11.7 kcal/mol

CS(=O)CCCC#N + CCl (chloromethane) → CC#N (acetonitrile) + CS(=O)CCCCl; broken C-C in CS(=O)CCCC#N 121.5, C-Cl in CCl (chloromethane) 83.6; formed C-C in CC#N (acetonitrile) 122.3, C-Cl in CS(=O)CCCCl 85.4; ΔH 205.1 - 207.7 = -2.6 kcal/mol